Computed proton affinities (gas phase, 298.15 K, ±0.02 eV):

N#Cc1ccc(CN=C[N+](=O)[O-])cc1

ion formed: atom | proton affinity (eV)
N#Cc1ccc(C[NH+]=C[N+](=O)[O-])cc1: N | 8.541
[NH+]#Cc1ccc(CN=C[N+](=O)[O-])cc1: N | 8.388

NC(=O)C=NCc1ccncc1

NC(=O)C=NCc1cc[nH+]cc1: N | 9.806
NC(=O)C=[NH+]Cc1ccncc1: N | 9.345
NC(=[OH+])C=NCc1ccncc1: O | 9.028

NC(=O)CN=CBr

NC(=O)C[NH+]=CBr: N | 9.190
NC(=[OH+])CN=CBr: O | 9.153

NC(=O)CN=CC(=O)O

NC(=O)C[NH+]=CC(=O)O: N | 9.252
NC(=[OH+])CN=CC(=O)O: O | 9.237